# Bond lengths and angles, calculated (isolated molecules, atoms numbered as in the SMILES, hydrogens last)

## COC/C(=C\CN)C1CC1

bond	length (Å)
C1-O2	1.410
O2-C3	1.419
C3-C4	1.506
C4=C5	1.338
C5-C6	1.503
C6-N7	1.467
C4-C8	1.485
C8-C9	1.510
C9-C10	1.505
C10-C8	1.496

angle	value (degrees)
C1-O2-C3	111.0
O2-C3-C4	109.4
C3-C4-C5	121.1
C3-C4-C8	115.6
C5-C4-C8	123.3
C4-C5-C6	124.8
C5-C6-N7	114.1
C4-C8-C9	119.3
C4-C8-C10	121.9
C9-C8-C10	60.1
C8-C9-C10	59.5
C9-C10-C8	60.4

## COC/C(=C/S)C1CC1

bond	length (Å)
C1-O2	1.411
O2-C3	1.421
C3-C4	1.502
C4=C5	1.341
C5-S6	1.752
C4-C7	1.484
C7-C8	1.505
C8-C9	1.498
C9-C7	1.516

angle	value (degrees)
C1-O2-C3	112.3
O2-C3-C4	112.7
C3-C4-C5	118.8
C3-C4-C7	119.1
C5-C4-C7	122.1
C4-C5-S6	127.5
C4-C7-C8	122.3
C4-C7-C9	121.2
C8-C7-C9	59.5
C7-C8-C9	60.7
C8-C9-C7	59.9

## COC/C(=C/c1ccc(C#N)cc1)C1CC1

bond	length (Å)
C1-O2	1.409
O2-C3	1.403
C3-C4	1.502
C4=C5	1.341
C5-C6	1.469
C6:C7	1.400
C7:C8	1.385
C8:C9	1.396
C9-C10	1.433
C10#N11	1.159
C9:C12	1.396
C12:C13	1.386
C4-C14	1.488
C14-C15	1.512
C15-C16	1.501
C13:C6	1.399
C16-C14	1.500

angle	value (degrees)
C1-O2-C3	111.4
O2-C3-C4	111.8
C3-C4-C5	120.5
C3-C4-C14	113.1
C5-C4-C14	126.4
C4-C5-C6	127.7
C5-C6-C7	118.8
C5-C6-C13	122.8
C7-C6-C13	118.3
C6-C7-C8	121.3
C7-C8-C9	119.6
C8-C9-C10	120.1
C8-C9-C12	119.9
C10-C9-C12	120.0